Table of single atoms of Si, Si22, computed:

Start (Å):
Si (-4.14, -2.89, 0.04); Si (-2.14, -2.73, 0.02); Si (-0.24, -2.64, -0.05); Si (1.73, -2.82, 0.04); Si (3.81, -2.67, -0.04); Si (4.15, -1.20, -0.03); Si (4.03, 0.76, 0.05); Si (4.12, 2.71, -0.04); Si (2.15, 2.75, -0.10); Si (0.14, 2.73, -0.02); Si (-1.75, 2.86, 0.10); Si (-3.69, 2.77, 0.07); Si (-4.27, 1.23, 0.14); Si (-4.19, -0.75, -0.01); Si (-4.26, -2.74, -2.04); Si (-4.24, -2.88, -4.14); Si (-4.20, 2.77, -2.07); Si (-4.19, 2.73, -4.17); Si (4.31, -2.68, -2.01); Si (4.21, -2.64, -4.09); Si (4.30, 2.81, -2.17); Si (4.12, 2.75, -4.17)

Relaxed: Si22
Energy released: 1029 kcal/mol, ±2%